Computed conformers (isolated molecules, atoms numbered as in the SMILES, hydrogens last, ±0.4 kJ/mol)

**c1ccc(CS[C@@H]2CSC[C@H]3CCSC[C@@H]32)cc1**

conformer: shape, energy above the lowest (kJ/mol)
1: C3-C4-C5-S6 108°; C4-C5-S6-C7 -60°; C5-S6-C7-C8 -75°, 0.00
2: C3-C4-C5-S6 -67°; C4-C5-S6-C7 -54°; C5-S6-C7-C8 -141°, 2.75
3: C3-C4-C5-S6 -65°; C4-C5-S6-C7 -62°; C5-S6-C7-C8 -75°, 2.86
4: C3-C4-C5-S6 68°; C4-C5-S6-C7 60°; C5-S6-C7-C8 -97°, 4.27

**c1ccc(CS[C@@H]2Cc3nc[nH]c3S2)cc1**

1: C3-C4-C5-S6 67°; C4-C5-S6-C7 55°; C5-S6-C7-C8 180°, 0.00
2: C3-C4-C5-S6 -135°; C4-C5-S6-C7 75°; C5-S6-C7-C8 50°, 2.06
3: C3-C4-C5-S6 123°; C4-C5-S6-C7 -75°; C5-S6-C7-C8 68°, 4.00
4: C3-C4-C5-S6 72°; C4-C5-S6-C7 59°; C5-S6-C7-C8 -172°, 4.12
5: C3-C4-C5-S6 93°; C4-C5-S6-C7 178°; C5-S6-C7-C8 60°, 6.11

**c1ccc(CSc2ccc3ccccc3c2)cc1**

1: C3-C4-C5-S6 78°; C4-C5-S6-C7 60°; C5-S6-C7-C8 85°, 0.00
2: C3-C4-C5-S6 -99°; C4-C5-S6-C7 58°; C5-S6-C7-C8 81°, 0.05
3: C3-C4-C5-S6 96°; C4-C5-S6-C7 -60°; C5-S6-C7-C8 -80°, 0.12
4: C3-C4-C5-S6 -102°; C4-C5-S6-C7 55°; C5-S6-C7-C8 -92°, 1.99

**c1ccc(CSc2cccc3c2CCCC3)cc1**

1: C3-C4-C5-S6 86°; C4-C5-S6-C7 63°; C5-S6-C7-C8 80°, 0.00
2: C3-C4-C5-S6 85°; C4-C5-S6-C7 66°; C5-S6-C7-C8 80°, 0.69
3: C3-C4-C5-S6 -77°; C4-C5-S6-C7 -53°; C5-S6-C7-C8 101°, 5.35

**c1ccc(CSc2ccccn2)cc1**

1: C3-C4-C5-S6 110°; C4-C5-S6-C7 -77°; C5-S6-C7-C8 168°, 0.00
2: C3-C4-C5-S6 77°; C4-C5-S6-C7 80°; C5-S6-C7-C8 -168°, 0.25
3: C3-C4-C5-S6 90°; C4-C5-S6-C7 88°; C5-S6-C7-C8 -170°, 1.03
4: C3-C4-C5-S6 90°; C4-C5-S6-C7 180°; C5-S6-C7-C8 -180°, 1.29

**c1ccc(CSc2ccnnc2)cc1**

1: C3-C4-C5-S6 38°; C4-C5-S6-C7 70°; C5-S6-C7-C8 -1°, 0.00
2: C3-C4-C5-S6 -74°; C4-C5-S6-C7 -60°; C5-S6-C7-C8 87°, 1.98
3: C3-C4-C5-S6 -75°; C4-C5-S6-C7 -58°; C5-S6-C7-C8 115°, 2.15
4: C3-C4-C5-S6 73°; C4-C5-S6-C7 59°; C5-S6-C7-C8 96°, 3.48
5: C3-C4-C5-S6 102°; C4-C5-S6-C7 -60°; C5-S6-C7-C8 -90°, 3.62